Calculated positions (Å), relaxed molecules. Atoms in the order of the SMILES, hydrogens last

N#CC/C=C/C=C/C=C\CO

Double bonds: C4=C5, C6=C7, C8=C9
Triple bond: N1#C2

C4=C5 E: C3 and C6 on opposite sides
C6=C7 E: C5 and C8 on opposite sides
C8=C9 Z: C7 and C10 on the same side

Positions:
N1 2.893 -3.707 -0.063
C2 1.926 -3.815 0.562
C3 0.694 -3.923 1.342
C4 -0.172 -2.699 1.256
C5 0.116 -1.596 0.553
C6 -0.746 -0.435 0.504
C7 -0.450 0.677 -0.195
C8 -1.318 1.837 -0.225
C9 -1.105 2.983 -0.896
C10 0.085 3.313 -1.737
O11 0.754 4.474 -1.253
H12 0.147 -4.801 0.992
H13 0.966 -4.123 2.379
H14 -1.095 -2.749 1.822
H15 1.040 -1.549 -0.014
H16 -1.674 -0.477 1.066
H17 0.478 0.702 -0.754
H18 -2.226 1.755 0.362
H19 -1.840 3.775 -0.811
H20 0.774 2.472 -1.810
H21 -0.231 3.569 -2.748
H22 0.982 4.314 -0.335

OCc1cc(-c2ccc(F)cc2)on1

Aromatic bonds: C3:C4, C3:N14, C4:C5, C5:O13, C6:C7, C6:C12, C7:C8, C8:C9, C9:C11, C11:C12, O13:N14

Positions:
O1 4.431 -0.591 -0.625
C2 3.957 0.408 0.263
C3 2.494 0.267 0.530
C4 1.424 0.263 -0.401
C5 0.320 0.084 0.374
C6 -1.106 -0.010 0.080
C7 -2.029 -0.252 1.100
C8 -3.385 -0.337 0.817
C9 -3.800 -0.176 -0.493
F10 -5.109 -0.255 -0.772
C11 -2.911 0.065 -1.527
C12 -1.559 0.147 -1.231
O13 0.687 -0.017 1.667
N14 2.072 0.095 1.757
H15 4.312 -1.443 -0.201
H16 4.155 1.357 -0.231
H17 4.491 0.397 1.215
H18 1.484 0.367 -1.468
H19 -1.682 -0.374 2.115
H20 -4.114 -0.523 1.591
H21 -3.281 0.186 -2.534
H22 -0.854 0.338 -2.027